**Vibrations, calculated (isolated molecules, harmonic)**

C[P@@](CNO)N[C@@]1(Cl)O[C@]1(NN)[C@H](N[C@@H]1CCOC1)[Si](C)(C)C, C12H29ClN5O3PSi

Harmonic vibrations (cm^-1): 23, 29, 34, 43, 56, 60, 71, 80, 111, 122, 133, 135, 153, 157, 164, 168, 177, 186, 194, 198, 208, 210, 226, 230, 236, 241, 244, 251, 256, 282, 307, 310, 336, 349, 353, 393, 408, 411, 453, 468, 507, 536, 569, 611, 643, 671, 673, 682, 690, 696, 702, 706, 728, 737, 763, 768, 787, 798, 811, 829, 844, 866, 870, 880, 893, 906, 911, 918, 927, 933, 968, 981, 994, 1025, 1036, 1053, 1069, 1090, 1113, 1130, 1142, 1159, 1188, 1193, 1203, 1233, 1245, 1254, 1263, 1279, 1281, 1284, 1292, 1309, 1321, 1322, 1326, 1335, 1354, 1362, 1386, 1393, 1412, 1427, 1428, 1457, 1463, 1468, 1469, 1470, 1475, 1480, 1485, 1488, 1491, 1491, 1528, 1536, 1538, 1565, 1690, 2984, 2998, 3008, 3012, 3024, 3024, 3027, 3029, 3039, 3076, 3091, 3101, 3102, 3103, 3104, 3105, 3116, 3117, 3118, 3119, 3127, 3131, 3416, 3450, 3456, 3513, 3538, 3596, 3624
Zero-point energy: 272.2 kcal/mol
Entropy at 298.15 K (vibrations below 60 cm^-1 counted as 60): 769.7 J/(mol K)
Rotational constants (GHz): 0.286, 0.127, 0.123

CCO[C@@H]1C[C@@H](C(=O)OC)c2nc(C(N)=O)sc2[C@@H]1SC, C13H18N2O4S2

Harmonic vibrations (cm^-1): 24, 27, 43, 53, 56, 64, 77, 81, 98, 119, 133, 154, 160, 182, 183, 201, 213, 228, 241, 254, 265, 286, 299, 333, 346, 370, 401, 424, 435, 500, 534, 579, 586, 601, 628, 662, 689, 715, 738, 746, 763, 768, 798, 826, 852, 879, 919, 948, 970, 983, 987, 1001, 1040, 1072, 1081, 1096, 1119, 1143, 1154, 1160, 1185, 1189, 1198, 1200, 1219, 1227, 1258, 1298, 1308, 1314, 1333, 1354, 1362, 1371, 1386, 1392, 1397, 1409, 1442, 1466, 1478, 1491, 1494, 1496, 1497, 1498, 1508, 1508, 1532, 1571, 1610, 1761, 1794, 2993, 3006, 3030, 3030, 3048, 3057, 3057, 3066, 3074, 3105, 3130, 3133, 3141, 3149, 3181, 3182, 3599, 3746
Zero-point energy: 193.8 kcal/mol
Entropy at 298.15 K (vibrations below 60 cm^-1 counted as 60): 667.8 J/(mol K)
Rotational constants (GHz): 0.286, 0.234, 0.151

CCO[C@@H]1C[C@@H](C(=O)OC)c2nc(C(N)=O)sc2[C@H]1SC, C13H18N2O4S2

Harmonic vibrations (cm^-1): 6, 24, 46, 52, 56, 65, 79, 99, 104, 113, 144, 153, 160, 174, 193, 197, 223, 237, 248, 256, 268, 292, 317, 340, 355, 376, 400, 425, 450, 490, 508, 530, 548, 614, 631, 652, 692, 718, 723, 752, 761, 769, 803, 817, 837, 888, 892, 911, 976, 982, 996, 1022, 1045, 1072, 1079, 1096, 1113, 1139, 1149, 1153, 1185, 1196, 1202, 1212, 1216, 1240, 1252, 1273, 1284, 1327, 1344, 1357, 1371, 1384, 1394, 1398, 1401, 1420, 1424, 1475, 1479, 1485, 1486, 1494, 1496, 1497, 1497, 1507, 1516, 1570, 1610, 1762, 1781, 3011, 3042, 3043, 3045, 3046, 3066, 3082, 3086, 3095, 3102, 3120, 3130, 3136, 3144, 3150, 3182, 3598, 3745
Zero-point energy: 193.8 kcal/mol
Entropy at 298.15 K (vibrations below 60 cm^-1 counted as 60): 663.8 J/(mol K)
Rotational constants (GHz): 0.361, 0.204, 0.151